Calculated positions (Å), displacements from the relaxed shape (Å), forces (kcal/mol/Å, ±0.2) and work on the way back, half of force times distance (kcal/mol), distorted molecules. Atoms in the order of the SMILES, hydrogens last

NC(=O)/C=N/Cc1ccc(N)cc1:

atom	x (Å)	y (Å)	z (Å)	dx (Å)	dy (Å)	dz (Å)	Fx (kcal/mol/Å)	Fy (kcal/mol/Å)	Fz (kcal/mol/Å)	work (kcal/mol)
N1	3.962	0.149	-2.069	0.020	0.020	-0.005	-30.2	-1.7	5.8	0.3
C2	2.596	0.254	-2.292	-0.022	-0.015	-0.015	46.8	3.4	-16.0	0.4
O3	2.102	0.530	-3.378	-0.006	0.002	-0.026	2.0	-5.3	16.6	0.2
C4	1.781	0.040	-1.074	0.018	-0.036	-0.017	-43.2	18.2	-23.6	0.5
N5	2.286	-0.192	0.030	-0.014	0.014	-0.025	35.2	-24.3	58.7	1.2
C6	1.482	-0.419	1.279	0.022	-0.024	0.035	-39.3	28.1	-72.8	2.0
C7	-0.006	-0.241	1.048	0.015	-0.011	-0.020	-18.3	2.4	9.1	0.2
C8	-0.627	1.025	1.185	-0.004	0.005	-0.011	19.3	-12.2	1.1	0.1
C9	-1.989	1.174	0.962	-0.007	-0.016	-0.020	21.1	3.5	9.6	0.2
C10	-2.789	0.092	0.631	-0.006	-0.012	0.006	-0.4	16.5	-6.1	0.1
N11	-4.146	0.298	0.461	0.014	0.040	-0.002	-23.0	-76.8	-19.3	1.7
C12	-2.211	-1.156	0.490	-0.023	-0.002	-0.012	25.5	0.2	4.5	0.3
C13	-0.838	-1.322	0.699	-0.010	-0.010	-0.021	1.5	28.5	7.0	0.2
H14	4.586	0.221	-2.851	0.011	-0.007	-0.016	-0.3	-0.5	2.7	0.0
H15	4.266	-0.125	-1.136	0.003	-0.026	0.006	-2.7	4.0	-14.9	0.1
H16	0.717	0.211	-1.227	0.023	0.012	-0.001	-4.9	-4.7	-3.4	0.1
H17	1.687	-1.370	1.637	-0.005	0.025	0.021	12.6	-42.5	10.2	0.5
H18	1.820	0.269	1.983	-0.017	-0.036	-0.007	15.9	28.5	26.5	0.7
H19	0.012	1.869	1.489	0.030	-0.008	0.022	-12.7	-7.1	-5.3	0.2
H20	-2.435	2.134	1.102	-0.005	-0.035	0.007	-5.8	10.8	-0.2	0.2
H21	-4.569	-0.470	-0.128	0.021	-0.027	-0.012	11.1	34.9	25.1	0.5
H22	-4.481	1.181	0.195	-0.037	-0.002	0.006	-1.1	26.5	-7.6	0.0
H23	-2.790	-2.003	0.221	0.008	0.006	-0.019	-12.5	-13.4	-4.0	0.1
H24	-0.388	-2.283	0.624	-0.002	0.011	0.010	3.1	-16.9	-3.8	0.1

Sum of the work: 10.0 kcal/mol. Energy above the relaxed shape: 10.0 kcal/mol

COc1ccc(/C=C\C=C/c2ccncc2)cc1:

atom	x (Å)	y (Å)	z (Å)	dx (Å)	dy (Å)	dz (Å)	Fx (kcal/mol/Å)	Fy (kcal/mol/Å)	Fz (kcal/mol/Å)	work (kcal/mol)
C1	2.173	3.891	-3.849	0.038	-0.082	0.039	-69.1	104.9	-128.8	8.1
O2	0.675	3.821	-3.876	-0.067	0.095	0.041	76.7	-47.9	6.8	4.7
C3	0.349	2.670	-3.135	0.073	-0.058	-0.012	-82.6	107.1	-59.7	5.8
C4	1.062	2.018	-2.277	-0.010	0.081	0.022	99.4	-167.2	88.4	6.3
C5	0.540	0.765	-1.567	0.056	-0.175	-0.043	-90.5	156.1	-59.3	14.9
C6	-0.914	0.800	-1.487	-0.023	0.087	0.060	51.1	-58.0	0.8	3.1
C7	-1.504	-0.281	-0.717	0.046	0.041	0.030	-75.4	-66.1	21.3	2.8
C8	-1.148	-0.827	0.550	0.060	-0.074	0.065	2.4	122.6	-122.8	8.5
C9	-0.264	-0.087	1.376	-0.077	0.080	0.043	52.0	-10.1	-9.0	2.6
C10	0.389	-0.671	2.380	0.062	0.036	-0.076	-181.0	-178.6	-95.5	5.2
C11	0.067	-2.037	3.019	-0.001	0.010	0.025	14.9	8.4	-237.7	2.9
C12	-0.089	-3.216	2.132	0.072	-0.046	-0.064	-22.0	8.3	161.4	6.1
C13	-0.405	-4.443	2.889	-0.007	-0.046	0.087	12.7	-20.4	-125.2	5.0
N14	-0.365	-4.661	4.177	0.053	-0.072	0.053	12.5	86.5	36.9	1.8
C15	-0.090	-3.422	4.888	0.086	0.095	0.004	-31.8	-110.4	33.3	6.5
C16	0.092	-2.204	4.276	0.015	0.047	-0.100	21.1	22.1	233.2	11.0
C17	-1.727	1.539	-2.358	-0.060	0.037	0.054	88.6	53.4	-48.4	3.0
C18	-1.017	2.531	-3.195	0.083	0.032	-0.015	-88.8	-59.6	39.4	4.9
H19	2.415	4.850	-4.569	0.109	0.052	0.001	-13.4	-56.7	34.9	2.2
H20	2.700	3.080	-4.224	0.003	-0.020	0.000	12.0	-39.0	-7.6	-0.4
H21	2.363	4.247	-2.950	-0.102	-0.006	-0.064	36.8	20.9	99.3	5.1
H22	2.164	1.942	-2.253	0.022	-0.131	0.007	-14.3	21.9	-3.5	1.6
H23	1.119	0.224	-0.923	0.000	-0.087	-0.007	32.6	-32.4	28.5	-1.3
H24	-2.552	-0.772	-1.251	-0.130	0.004	-0.046	70.6	29.1	36.5	5.4
H25	-1.820	-1.466	0.902	-0.027	0.093	-0.007	-50.6	-68.6	38.7	2.6
H26	0.229	0.850	1.047	0.095	0.016	-0.028	-24.2	-8.6	0.6	1.2
H27	0.923	-0.185	2.896	-0.063	-0.095	-0.160	176.6	155.0	159.0	25.6
H28	-0.173	-3.060	1.129	-0.044	0.041	0.010	-1.0	-4.8	-58.1	0.4
H29	-0.606	-5.373	2.140	-0.032	-0.098	-0.054	8.2	44.5	49.6	3.7
H30	-0.169	-3.665	6.049	0.016	0.016	0.095	11.8	27.8	-60.9	2.6
H31	0.328	-1.357	5.112	0.060	0.069	0.063	-15.3	-37.4	-57.2	3.6
H32	-2.712	1.221	-2.567	0.022	-0.109	-0.098	-24.2	5.8	4.9	0.8
H33	-1.581	3.210	-3.834	0.119	0.097	0.003	4.2	-8.7	0.4	0.2

Sum of the work: 156.5 kcal/mol. Energy above the relaxed shape: 156.7 kcal/mol

FCCBCl:

atom	x (Å)	y (Å)	z (Å)	dx (Å)	dy (Å)	dz (Å)	Fx (kcal/mol/Å)	Fy (kcal/mol/Å)	Fz (kcal/mol/Å)	work (kcal/mol)
F1	0.062	0.904	-2.155	0.000	0.000	0.000	0.6	0.3	-0.4	0.0
C2	0.550	0.441	-0.938	0.000	0.000	0.000	-2.2	-0.8	1.1	0.0
C3	-0.593	-0.021	-0.072	0.000	0.000	0.000	-10.6	1.7	-4.9	0.0
B4	-0.238	-0.579	1.335	0.000	0.000	0.000	-158.3	8.7	-50.6	0.0
Cl5	1.218	-0.669	1.824	-0.199	0.012	-0.068	177.9	-11.6	61.3	19.9
H6	1.101	1.259	-0.475	0.000	0.000	0.000	0.4	0.6	-0.2	0.0
H7	1.245	-0.369	-1.153	0.000	0.000	0.000	0.4	-0.2	-0.5	0.0
H8	-1.167	-0.794	-0.594	0.000	0.000	0.000	0.0	0.6	-1.2	0.0
H9	-1.306	0.799	0.073	0.000	0.000	0.000	0.3	0.1	-1.5	0.0
H10	-1.072	-0.959	2.089	0.000	0.000	0.000	-8.7	0.5	-3.0	0.0

Sum of the work: 19.9 kcal/mol. Energy above the relaxed shape: 16.6 kcal/mol